Calculated forces (±0.009 eV/Å), one bond to hydrogen stretched or pressed. Atoms in the order of the SMILES, hydrogens last

molecule,bond,relaxed length (Å),length (Å),"force on H, away from its neighbour (eV/Å)",energy above the relaxed shape (eV)
CS(=O)(=O)OCCCCC=O,C6–H15,1.088,1.001,3.721,0.148
C=C[C@H](OC)O/C=C\c1ccc(OC)cc1,C7–H24,1.081,0.951,6.755,0.387